**Calculated isomers (gas phase, 298.15 K, from a machine-learned potential, ±0.3 kcal/mol)**

**C15H24N2O**

| isomer | enthalpy above the lowest of these (kcal/mol) |
| --- | --- |
| N#CN1CCC[C@H](CO[C@@H]2CC[C@H]3CC[C@H]3C2)C1 | 0.7 |
| N#CN1CCC[C@H](CO[C@H]2CC[C@H]3CC[C@@H]3C2)C1 | 6.5 |
| N#CN1CCC[C@H](CO[C@H]2CC[C@H]3CC[C@H]3C2)C1 | 0.0 |
| N#CN1CCC[C@H](CO[C@H]2CC[C@@H]3CC[C@H]3C2)C1 | 6.3 |

**C6H10O3**

| isomer | enthalpy above the lowest of these (kcal/mol) |
| --- | --- |
| O=C1CC[C@H](O)C[C@H]1O | 5.7 |
| CO[C@H]1C[C@@H](C=O)CO1 | 28.6 |
| CC[C@H]1C[C@@H](O)C(=O)O1 | 0.0 |
| CO[C@H]1CC[C@H](O)C1=O | 25.2 |
| O=C1[C@H](CO)CC[C@@H]1O | 12.4 |